## Effects of one substituent (computed, isolated molecules, 298.15 K, machine-learned potential, ±2 kJ/mol)

### Bond dissociation enthalpy

{"substituent": "hydroxy", "molecule": "CN(CO)C(=O)CC#N", "product": "CN([C]=O)CO + [CH2]C#N", "bond_dissociation_enthalpy_kj_per_mol": 328}
{"substituent": "formyl", "molecule": "CN(CC=O)C(=O)CC#N", "product": "CN([C]=O)CC=O + [CH2]C#N", "bond_dissociation_enthalpy_kj_per_mol": 325}
{"substituent": "methoxycarbonyl", "molecule": "COC(=O)CN(C)C(=O)CC#N", "product": "COC(=O)CN(C)[C]=O + [CH2]C#N", "bond_dissociation_enthalpy_kj_per_mol": 326}
{"substituent": "benzyl", "molecule": "CN(CCc1ccccc1)C(=O)CC#N", "product": "CN([C]=O)CCc1ccccc1 + [CH2]C#N", "bond_dissociation_enthalpy_kj_per_mol": 325}
{"substituent": "vinyl", "molecule": "C=CCN(C)C(=O)CC#N", "product": "C=CCN(C)[C]=O + [CH2]C#N", "bond_dissociation_enthalpy_kj_per_mol": 323}
{"substituent": "isopropyl", "molecule": "CC(C)CN(C)C(=O)CC#N", "product": "CC(C)CN(C)[C]=O + [CH2]C#N", "bond_dissociation_enthalpy_kj_per_mol": 322}
{"substituent": "methyl", "molecule": "CCN(C)C(=O)CC#N", "product": "CCN(C)[C]=O + [CH2]C#N", "bond_dissociation_enthalpy_kj_per_mol": 321}
{"substituent": "acetyl", "molecule": "CC(=O)CN(C)C(=O)CC#N", "product": "CC(=O)CN(C)[C]=O + [CH2]C#N", "bond_dissociation_enthalpy_kj_per_mol": 327}
{"substituent": "carbamoyl", "molecule": "CN(CC(N)=O)C(=O)CC#N", "product": "CN([C]=O)CC(N)=O + [CH2]C#N", "bond_dissociation_enthalpy_kj_per_mol": 327}
{"substituent": "4-methylphenyl", "molecule": "Cc1ccc(CN(C)C(=O)CC#N)cc1", "product": "Cc1ccc(CN(C)[C]=O)cc1 + [CH2]C#N", "bond_dissociation_enthalpy_kj_per_mol": 321}
{"substituent": "acetoxy", "molecule": "CC(=O)OCN(C)C(=O)CC#N", "product": "CC(=O)OCN(C)[C]=O + [CH2]C#N", "bond_dissociation_enthalpy_kj_per_mol": 330}
{"substituent": "cyclopropyl", "molecule": "CN(CC1CC1)C(=O)CC#N", "product": "CN([C]=O)CC1CC1 + [CH2]C#N", "bond_dissociation_enthalpy_kj_per_mol": 321}

{"substituent": "H", "molecule": "CSC[N+](=O)[O-]", "product": "[CH2]SC[N+](=O)[O-] + [H]", "bond_dissociation_enthalpy_kj_per_mol": 401}
{"substituent": "aminomethyl", "molecule": "NCCSC[N+](=O)[O-]", "product": "NC[CH]SC[N+](=O)[O-] + [H]", "bond_dissociation_enthalpy_kj_per_mol": 401}
{"substituent": "methyl", "molecule": "CCSC[N+](=O)[O-]", "product": "C[CH]SC[N+](=O)[O-] + [H]", "bond_dissociation_enthalpy_kj_per_mol": 396}
{"substituent": "isopropyl", "molecule": "CC(C)CSC[N+](=O)[O-]", "product": "CC(C)[CH]SC[N+](=O)[O-] + [H]", "bond_dissociation_enthalpy_kj_per_mol": 399}
{"substituent": "hydroxymethyl", "molecule": "O=[N+]([O-])CSCCO", "product": "O=[N+]([O-])CS[CH]CO + [H]", "bond_dissociation_enthalpy_kj_per_mol": 401}
{"substituent": "tert-butyl", "molecule": "CC(C)(C)CSC[N+](=O)[O-]", "product": "CC(C)(C)[CH]SC[N+](=O)[O-] + [H]", "bond_dissociation_enthalpy_kj_per_mol": 396}
{"substituent": "methylsulfonyl", "molecule": "CS(=O)(=O)CSC[N+](=O)[O-]", "product": "CS(=O)(=O)[CH]SC[N+](=O)[O-] + [H]", "bond_dissociation_enthalpy_kj_per_mol": 396}
{"substituent": "methoxycarbonyl", "molecule": "COC(=O)CSC[N+](=O)[O-]", "product": "COC(=O)[CH]SC[N+](=O)[O-] + [H]", "bond_dissociation_enthalpy_kj_per_mol": 373}
{"substituent": "ethyl", "molecule": "CCCSC[N+](=O)[O-]", "product": "CC[CH]SC[N+](=O)[O-] + [H]", "bond_dissociation_enthalpy_kj_per_mol": 398}
{"substituent": "dimethylamino", "molecule": "CN(C)CSC[N+](=O)[O-]", "product": "CN(C)[CH]SC[N+](=O)[O-] + [H]", "bond_dissociation_enthalpy_kj_per_mol": 372}
{"substituent": "carbamoyl", "molecule": "NC(=O)CSC[N+](=O)[O-]", "product": "NC(=O)[CH]SC[N+](=O)[O-] + [H]", "bond_dissociation_enthalpy_kj_per_mol": 386}
{"substituent": "mercapto", "molecule": "O=[N+]([O-])CSCS", "product": "O=[N+]([O-])CS[CH]S + [H]", "bond_dissociation_enthalpy_kj_per_mol": 384}

### Deprotonation enthalpy

{"substituent": "methylsulfonyl", "molecule": "CC(=O)C1CCN(S(C)(=O)=O)CC1", "product": "CC(=O)[C-]1CCN(S(C)(=O)=O)CC1", "deprotonation_enthalpy_kj_per_mol": 1493}
{"substituent": "acetoxy", "molecule": "CC(=O)ON1CCC(C(C)=O)CC1", "product": "CC(=O)ON1CC[C-](C(C)=O)CC1", "deprotonation_enthalpy_kj_per_mol": 1513}
{"substituent": "fluoro", "molecule": "CC(=O)C1CCN(F)CC1", "product": "CC(=O)[C-]1CCN(F)CC1", "deprotonation_enthalpy_kj_per_mol": 1502}
{"substituent": "vinyl", "molecule": "C=CN1CCC(C(C)=O)CC1", "product": "C=CN1CC[C-](C(C)=O)CC1", "deprotonation_enthalpy_kj_per_mol": 1518}
{"substituent": "methoxycarbonyl", "molecule": "COC(=O)N1CCC(C(C)=O)CC1", "product": "COC(=O)N1CC[C-](C(C)=O)CC1", "deprotonation_enthalpy_kj_per_mol": 1510}
{"substituent": "carbamoyl", "molecule": "CC(=O)C1CCN(C(N)=O)CC1", "product": "CC(=O)[C-]1CCN(C(N)=O)CC1", "deprotonation_enthalpy_kj_per_mol": 1507}
{"substituent": "mercapto", "molecule": "CC(=O)C1CCN(S)CC1", "product": "CC(=O)[C-]1CCN(S)CC1", "deprotonation_enthalpy_kj_per_mol": 1515}
{"substituent": "acetamido", "molecule": "CC(=O)NN1CCC(C(C)=O)CC1", "product": "CC(=O)NN1CC[C-](C(C)=O)CC1", "deprotonation_enthalpy_kj_per_mol": 1499}
{"substituent": "carboxy", "molecule": "CC(=O)C1CCN(C(=O)O)CC1", "product": "CC(=O)[C-]1CCN(C(=O)O)CC1", "deprotonation_enthalpy_kj_per_mol": 1506}
{"substituent": "acetyl", "molecule": "CC(=O)C1CCN(C(C)=O)CC1", "product": "CC(=O)[C-]1CCN(C(C)=O)CC1", "deprotonation_enthalpy_kj_per_mol": 1506}
{"substituent": "amino", "molecule": "CC(=O)C1CCN(N)CC1", "product": "CC(=O)[C-]1CCN(N)CC1", "deprotonation_enthalpy_kj_per_mol": 1526}
{"substituent": "methylthio", "molecule": "CSN1CCC(C(C)=O)CC1", "product": "CSN1CC[C-](C(C)=O)CC1", "deprotonation_enthalpy_kj_per_mol": 1519}